Calculated reaction enthalpies from bond strengths (isolated molecules, 298.15 K, bond dissociation enthalpies in kJ/mol, ±2 kJ/mol)

O=C(O)CC(=O)CC(F)(F)F + N (ammonia) → NCC(=O)O (glycine) + O=CCC(F)(F)F
Broken: C-C in O=C(O)CC(=O)CC(F)(F)F 333, N-H in N (ammonia) 449
Formed: C-N in NCC(=O)O (glycine) 345, C-H in O=CCC(F)(F)F 377
ΔH = 782 - 722 = 60 kJ/mol

C#CCC=C=O + N (ammonia) → NCC=C=O + C#C (acetylene)
Broken: C-C in C#CCC=C=O 468, N-H in N (ammonia) 449
Formed: C-N in NCC=C=O 313, C-H in C#C (acetylene) 557
ΔH = 917 - 870 = 47 kJ/mol